# Calculated conformers of C[C@H]1C[C@H]2C[C@@H]([Si](C)(C)C)S[C@@]2(NO)C1 (gas phase, atoms numbered as in the SMILES, hydrogens last, from a machine-learned potential, ±0.4 kJ/mol)

{"conformer": "1", "shape": "C5-C6-Si7-C8 174°; S11-C12-N13-O14 -51°; C12-N13-O14-H36 50°", "energy_above_the_lowest_kj_per_mol": 0.0}
{"conformer": "2", "shape": "C5-C6-Si7-C8 178°; S11-C12-N13-O14 55°; C12-N13-O14-H36 -51°", "energy_above_the_lowest_kj_per_mol": 0.7}
{"conformer": "3", "shape": "C5-C6-Si7-C8 -70°; S11-C12-N13-O14 58°; C12-N13-O14-H36 124°", "energy_above_the_lowest_kj_per_mol": 6.1}
{"conformer": "4", "shape": "C5-C6-Si7-C8 174°; S11-C12-N13-O14 171°; C12-N13-O14-H36 127°", "energy_above_the_lowest_kj_per_mol": 6.7}
{"conformer": "5", "shape": "C5-C6-Si7-C8 175°; S11-C12-N13-O14 -68°; C12-N13-O14-H36 103°", "energy_above_the_lowest_kj_per_mol": 9.3}